Distorted molecules, calculated positions (pm) and forces (nN, ±0.014). Atoms in the order of the SMILES, hydrogens last

**FC(F)(F)c1ccc(Oc2ccccc2)s1**

Energy above the relaxed shape: 1142 zJ

{"atoms": ["F", "C", "F", "F", "C", "C", "C", "C", "O", "C", "C", "C", "C", "C", "C", "S", "H", "H", "H", "H", "H", "H", "H"],
 "positions": [[286.7, -347.0, -96.3], [179.6, -365.2, -87.4], [122.5, -420.7, 28.9], [148.2, -472.8, -179.5], [87.4, -241.1, -119.2], [-4.0, -228.6, -202.5], [-62.8, -94.6, -218.7], [22.2, -16.8, -129.1], [-10.9, 119.5, -117.1], [-30.5, 171.8, 15.5], [-93.5, 98.7, 110.1], [-140.8, 149.9, 244.5], [-112.6, 285.4, 250.0], [-39.0, 348.7, 153.9], [-3.8, 303.1, 33.3], [134.8, -101.4, -37.6], [-38.6, -309.6, -281.6], [-119.8, -45.5, -279.5], [-127.2, -12.0, 82.1], [-174.2, 92.6, 298.1], [-120.9, 340.7, 352.6], [-16.2, 470.0, 162.1], [35.5, 359.3, -38.0]],
 "forces": [[30.317, 4.605, 0.657], [-35.617, -6.623, -1.697], [3.262, 1.134, -0.427], [0.182, 2.237, 1.034], [10.501, -5.259, 7.5], [-12.257, -0.549, -13.729], [12.618, -3.125, 11.026], [-7.304, 2.397, -3.645], [1.838, -1.015, 2.305], [-0.595, -3.186, -3.948], [-4.632, -5.833, 4.281], [13.65, 16.644, -24.246], [0.023, 0.158, 7.698], [0.566, 10.353, 0.819], [-1.352, -3.473, 2.716], [0.871, 1.61, 1.252], [1.465, 2.18, 3.475], [-5.795, 3.204, -5.687], [1.573, 3.927, 1.03], [-10.594, -16.39, 16.869], [-0.496, -1.477, -3.359], [-1.1, -5.261, 0.647], [2.877, 3.74, -4.571]]}

**CC(=O)CN(CC(=O)O)C(=O)O**

Energy above the relaxed shape: 1667 zJ

{"atoms": ["C", "C", "O", "C", "N", "C", "C", "O", "O", "C", "O", "O", "H", "H", "H", "H", "H", "H", "H", "H", "H"],
 "positions": [[-107.4, -189.7, 215.5], [-88.1, -120.6, 89.4], [-177.6, -76.0, 18.1], [74.1, -64.8, 74.0], [65.5, 60.5, -19.4], [110.7, 32.3, -148.3], [29.2, 69.5, -259.9], [46.0, 88.8, -369.2], [-107.0, 14.5, -240.5], [20.5, 140.9, 35.1], [-13.7, 172.0, 156.4], [23.6, 276.0, -54.3], [-103.1, -132.6, 276.8], [-203.2, -248.5, 205.3], [-33.8, -270.1, 219.8], [109.1, -148.8, 12.2], [103.4, -39.0, 164.6], [182.2, 140.1, -169.6], [156.9, -48.3, -170.7], [-143.7, 6.9, -159.5], [-7.9, 336.1, 0.6]],
 "forces": [[-3.466, -23.466, -21.912], [0.746, 6.122, -2.037], [2.93, -2.016, 1.409], [-8.371, -3.056, -9.744], [16.702, -40.527, -15.797], [2.665, 18.917, -0.697], [-12.38, -7.293, 6.489], [5.065, 3.95, -9.62], [3.918, 2.05, -6.833], [-18.645, 44.949, 24.784], [1.334, -3.959, -6.014], [3.545, -11.461, -5.332], [1.295, 19.074, 21.762], [1.096, 1.705, 0.979], [0.587, 0.473, 0.87], [1.624, 0.854, 1.249], [3.115, 1.441, 6.149], [-0.929, -5.18, 1.218], [5.041, -8.693, -0.837], [-2.165, -0.376, 7.258], [-3.704, 6.496, 6.655]]}